Bonds broken and formed, calculated (isolated molecules, 298.15 K, bond dissociation enthalpies in kJ/mol, ±2 kJ/mol)

C#CC(CC)CF + ClCl -> FCCl + C#CC(Cl)CC: ΔH -74.3 kJ/mol
  broken: C-C in C#CC(CC)CF 336.8, Cl-Cl in ClCl 242.0
  formed: C-Cl in FCCl 355.1, C-Cl in C#CC(Cl)CC 298.0